Vibrations of C1C[C@H](C2CC2)C[C@H](C2CC2)C1, C12H20, calculated (gas phase, harmonic)

Frequencies (harmonic, cm-1): 60, 74, 97, 124, 143, 185, 248, 265, 295, 377, 392, 411, 453, 467, 512, 524, 776, 777, 805, 829, 829, 836, 866, 880, 892, 908, 920, 954, 961, 974, 998, 1000, 1046, 1048, 1060, 1071, 1072, 1089, 1126, 1128, 1137, 1138, 1142, 1171, 1201, 1202, 1223, 1224, 1225, 1244, 1272, 1285, 1301, 1307, 1326, 1352, 1378, 1380, 1383, 1387, 1435, 1438, 1473, 1473, 1484, 1488, 1494, 1505, 1518, 1519, 2980, 2981, 3001, 3009, 3010, 3018, 3062, 3067, 3070, 3074, 3137, 3138, 3138, 3138, 3144, 3144, 3223, 3223, 3236, 3236
Zero-point energy: 8.035 eV
Entropy at 298.15 K (vibrations below 60 cm^-1 counted as 60): 446.9 J/(mol K)
Rotational constants (GHz): 1.629, 0.522, 0.418